Distorted molecules: calculated positions (Å) and forces (eV/Å, ±0.009); atoms in the order of the SMILES, hydrogens last

CCOCOCB(O)O

Energy above the relaxed shape: 0.34 eV

Positions:
C1 2.04 2.19 -0.93
C2 1.08 1.09 -1.29
O3 1.50 -0.09 -0.60
C4 0.68 -1.19 -0.86
O5 -0.74 -1.05 -0.26
C6 -0.61 -1.03 1.12
B7 -2.10 -0.87 1.60
O8 -3.11 -0.78 0.69
O9 -2.36 -0.81 2.93
H10 1.76 3.11 -1.44
H11 3.05 1.93 -1.22
H12 2.03 2.37 0.14
H13 1.08 0.89 -2.36
H14 0.06 1.34 -0.99
H15 1.19 -2.05 -0.43
H16 0.52 -1.32 -1.93
H17 0.02 -0.22 1.48
H18 -0.17 -1.96 1.50
H19 -2.75 -0.85 -0.20
H20 -3.30 -0.71 3.11

Forces:
C1 0.01 -0.02 0.01
C2 -0.02 0.14 -0.06
O3 -0.59 -0.47 0.07
C4 -1.42 0.55 0.36
O5 3.65 -0.42 -2.69
C6 -0.87 0.10 1.39
B7 -0.03 0.01 0.51
O8 -0.04 0.00 0.08
O9 -0.14 0.01 0.08
H10 0.00 -0.02 0.00
H11 -0.01 0.01 0.00
H12 0.00 0.00 0.00
H13 -0.01 -0.01 0.00
H14 0.01 -0.03 0.02
H15 -0.39 0.06 0.16
H16 -0.26 0.05 0.10
H17 0.05 0.07 -0.05
H18 0.03 -0.06 -0.03
H19 0.02 0.00 0.05
H20 0.00 0.00 0.01

CCc1cc([C@H]2CO2)[nH]n1

Energy above the relaxed shape: 0.54 eV

Positions:
C1 -2.79 -1.77 -0.23
C2 -1.47 -2.08 0.41
C3 -0.42 -1.05 0.10
C4 -0.38 0.30 0.44
C5 0.72 0.87 -0.14
C6 1.30 2.16 -0.15
C7 2.68 2.36 0.41
O8 2.47 2.35 -1.00
N9 1.29 -0.16 -0.77
N10 0.60 -1.33 -0.64
H11 -2.66 -1.77 -1.32
H12 -3.18 -0.80 0.07
H13 -3.54 -2.57 0.00
H14 -1.55 -2.14 1.50
H15 -1.01 -3.02 0.07
H16 -1.09 0.88 1.08
H17 0.65 2.99 -0.07
H18 3.01 3.32 0.77
H19 3.24 1.54 0.81
H20 2.18 -0.11 -1.42

Forces:
C1 -0.60 -1.07 -0.87
C2 1.28 0.36 0.45
C3 -1.53 0.16 0.83
C4 -2.00 2.43 1.90
C5 -0.89 -2.42 -0.24
C6 2.71 1.61 0.67
C7 -0.53 0.64 -0.52
O8 -0.73 -0.39 0.11
N9 3.35 -0.87 -2.65
N10 2.10 -0.28 -1.51
H11 -0.14 0.12 0.33
H12 -0.05 0.06 0.16
H13 0.45 0.72 -0.04
H14 -0.13 -0.12 0.04
H15 -0.48 -0.08 0.00
H16 0.59 -0.78 -0.69
H17 -0.48 0.62 -0.16
H18 -0.27 0.14 0.17
H19 0.06 -0.66 0.07
H20 -2.70 -0.19 1.96